## Calculated conformers (gas phase, atoms numbered as in the SMILES, hydrogens last, from a machine-learned potential, ±0.4 kJ/mol)

### C=CCC(=O)C(C)(C)c1cc(OCC)c(C(C)(C)CNN)nn1

conformer: shape, energy above the lowest (kJ/mol)
1: C1-C2-C3-C4 -125°; C2-C3-C4-O5 -64°; C3-C4-C6-C7 179°; C4-C6-C9-C10 57°; C10-C11-O12-C13 10°, 0.0
2: C1-C2-C3-C4 -15°; C2-C3-C4-O5 77°; C3-C4-C6-C7 55°; C4-C6-C9-C10 -56°; C10-C11-O12-C13 -4°, 0.8
3: C1-C2-C3-C4 -125°; C2-C3-C4-O5 -66°; C3-C4-C6-C7 -179°; C4-C6-C9-C10 58°; C10-C11-O12-C13 -1°, 1.5
4: C1-C2-C3-C4 -126°; C2-C3-C4-O5 13°; C3-C4-C6-C7 -167°; C4-C6-C9-C10 56°; C10-C11-O12-C13 -1°, 3.8
5: C1-C2-C3-C4 -119°; C2-C3-C4-O5 -58°; C3-C4-C6-C7 65°; C4-C6-C9-C10 -61°; C10-C11-O12-C13 3°, 7.6

### C[P@](CS)NS(=O)(=O)c1nn[nH]n1

1: C1-P2-C3-S4 76°; P2-C3-S4-H19 59°; C1-P2-N5-S6 40°; P2-N5-S6-O7 31°; N5-S6-C9-N10 -38°, 0.0
2: C1-P2-C3-S4 -56°; P2-C3-S4-H19 -72°; C1-P2-N5-S6 -135°; P2-N5-S6-O7 -179°; N5-S6-C9-N10 21°, 2.5
3: C1-P2-C3-S4 74°; P2-C3-S4-H19 -81°; C1-P2-N5-S6 38°; P2-N5-S6-O7 167°; N5-S6-C9-N10 -37°, 3.5
4: C1-P2-C3-S4 -57°; P2-C3-S4-H19 -75°; C1-P2-N5-S6 -141°; P2-N5-S6-O7 -35°; N5-S6-C9-N10 -177°, 7.7
5: C1-P2-C3-S4 -178°; P2-C3-S4-H19 43°; C1-P2-N5-S6 -139°; P2-N5-S6-O7 -180°; N5-S6-C9-N10 -166°, 14.0